**Calculated conformers (isolated molecules, atoms numbered as in the SMILES, hydrogens last, ±0.1 kcal/mol)**

CC#CCOC(=O)/C=C\OC(C)=O:

conformer,shape,ΔE (kcal/mol)
1,C3-C4-O5-C6 -179°; C4-O5-C6-O7 0°; O5-C6-C8-C9 -180°; C8-C9-O10-C11 179°; C9-O10-C11-C12 179°,0.00
2,C3-C4-O5-C6 -81°; C4-O5-C6-O7 -2°; O5-C6-C8-C9 180°; C8-C9-O10-C11 180°; C9-O10-C11-C12 -180°,0.16
3,C3-C4-O5-C6 -81°; C4-O5-C6-O7 -3°; O5-C6-C8-C9 179°; C8-C9-O10-C11 -180°; C9-O10-C11-C12 -180°,0.16
4,C3-C4-O5-C6 -82°; C4-O5-C6-O7 -3°; O5-C6-C8-C9 -179°; C8-C9-O10-C11 178°; C9-O10-C11-C12 180°,0.17
5,C3-C4-O5-C6 179°; C4-O5-C6-O7 0°; O5-C6-C8-C9 -2°; C8-C9-O10-C11 177°; C9-O10-C11-C12 178°,0.50

CC#CCOC(=O)/C=C/P(C)C:

conformer,shape,ΔE (kcal/mol)
1,C3-C4-O5-C6 179°; C4-O5-C6-O7 0°; O5-C6-C8-C9 179°; C8-C9-P10-C11 -132°,0.00
2,C3-C4-O5-C6 -179°; C4-O5-C6-O7 0°; O5-C6-C8-C9 180°; C8-C9-P10-C11 -132°,0.01
3,C3-C4-O5-C6 -179°; C4-O5-C6-O7 0°; O5-C6-C8-C9 179°; C8-C9-P10-C11 -135°,0.02
4,C3-C4-O5-C6 -81°; C4-O5-C6-O7 -2°; O5-C6-C8-C9 179°; C8-C9-P10-C11 132°,0.17
5,C3-C4-O5-C6 179°; C4-O5-C6-O7 0°; O5-C6-C8-C9 -3°; C8-C9-P10-C11 126°,0.48

CC#CCOC(=O)/C=C\P(C)C:

conformer,shape,ΔE (kcal/mol)
1,C3-C4-O5-C6 -80°; C4-O5-C6-O7 -2°; O5-C6-C8-C9 174°; C8-C9-P10-C11 73°,0.00
2,C3-C4-O5-C6 -176°; C4-O5-C6-O7 -1°; O5-C6-C8-C9 -171°; C8-C9-P10-C11 -176°,0.04
3,C3-C4-O5-C6 -80°; C4-O5-C6-O7 -2°; O5-C6-C8-C9 -176°; C8-C9-P10-C11 -172°,0.19
4,C3-C4-O5-C6 -177°; C4-O5-C6-O7 1°; O5-C6-C8-C9 7°; C8-C9-P10-C11 -176°,1.23
5,C3-C4-O5-C6 -86°; C4-O5-C6-O7 -4°; O5-C6-C8-C9 -12°; C8-C9-P10-C11 -168°,1.26

CC#CCOC(=O)/C=C/S(C)(=O)=O:

conformer,shape,ΔE (kcal/mol)
1,C3-C4-O5-C6 -179°; C4-O5-C6-O7 -1°; O5-C6-C8-C9 -176°; C8-C9-S10-C11 118°,0.00
2,C3-C4-O5-C6 -176°; C4-O5-C6-O7 0°; O5-C6-C8-C9 -180°; C8-C9-S10-C11 -116°,0.02
3,C3-C4-O5-C6 -80°; C4-O5-C6-O7 -1°; O5-C6-C8-C9 177°; C8-C9-S10-C11 -118°,0.03
4,C3-C4-O5-C6 -180°; C4-O5-C6-O7 -1°; O5-C6-C8-C9 -1°; C8-C9-S10-C11 -116°,0.44
5,C3-C4-O5-C6 178°; C4-O5-C6-O7 0°; O5-C6-C8-C9 -1°; C8-C9-S10-C11 -115°,0.44